Heats of reaction, computed (gas phase, 298.15 K, ±4 kJ/mol):

| reaction | type | ΔH (kJ/mol) |
| --- | --- | --- |
| CC(C)CNc1cccc([N+](=O)[O-])c1 + nitric acid, O[N+](=O)[O-] → CC(C)CNc1cc([N+](=O)[O-])ccc1[N+](=O)[O-] + water, O | nitration of the aromatic ring with nitric acid | -127.7 |
| CC(C)c1cccc(NCC#N)c1 + chlorine, ClCl → CC(C)c1ccc(Cl)c(NCC#N)c1 + hydrogen chloride, Cl | chlorination of the aromatic ring | -126.5 |
| CC(C)c1cccc(NCC(=O)O)c1 + methylamine, CN → CNC(=O)CNc1cccc(C(C)C)c1 + water, O | condensation of the acid with methylamine | -36.5 |